Tautomers, calculated (gas phase, 298.15 K, from a machine-learned potential, ±0.6 kcal/mol):

| tautomer A | tautomer B | ΔH (A to B) (kcal/mol) | ΔG (A to B) (kcal/mol) |
| --- | --- | --- | --- |
| CS(=O)(=O)C1NC(=CO)CC1C#N | CS(=O)(=O)C1NC(C=O)CC1C#N | -7.6 | -6.3 |